**Computed proton affinities (gas phase, 298.15 K, machine-learned potential, ±0.4 kcal/mol)**

**C=CN(Cl)C(=O)O**

| ion formed | atom | proton affinity (kcal/mol) |
| --- | --- | --- |
| C=CN(Cl)C(O)=[OH+] | O | 195.0 |
| C=CN(Cl)C(=O)[OH2+] | O | 164.4 |

**CC(=O)OC=CON=O**

| ion formed | atom | proton affinity (kcal/mol) |
| --- | --- | --- |
| CC(=[OH+])OC=CON=O | O | 198.4 |
| CC(=O)[OH+]C=CON=O | O | 180.1 |

**NCCOc1nnco1**

| ion formed | atom | proton affinity (kcal/mol) |
| --- | --- | --- |
| [NH3+]CCOc1nnco1 | N | 224.7 |
| NCCOc1[nH+]nco1 | N | 223.3 |
| NCCOc1n[nH+]co1 | N | 212.9 |

**N#CCC(=N)N**

| ion formed | atom | proton affinity (kcal/mol) |
| --- | --- | --- |
| N#CCC(N)=[NH2+] | N | 222.0 |
| N=C(N)CC#[NH+] | N | 192.8 |

**C=CCC(N)=O**

| ion formed | atom | proton affinity (kcal/mol) |
| --- | --- | --- |
| C=CCC(N)=[OH+] | O | 212.2 |

**Oc1ccncn1**

| ion formed | atom | proton affinity (kcal/mol) |
| --- | --- | --- |
| Oc1cc[nH+]cn1 | N | 216.6 |
| Oc1ccnc[nH+]1 | N | 208.6 |
| [OH2+]c1ccncn1 | O | 165.5 |

**C=Cn1ncc(C)n1**

| ion formed | atom | proton affinity (kcal/mol) |
| --- | --- | --- |
| C=Cn1ncc(C)[nH+]1 | N | 207.1 |
| C=Cn1nc(C)c[nH+]1 | N | 206.2 |

**OCCCO[SiH3]**

| ion formed | atom | proton affinity (kcal/mol) |
| --- | --- | --- |
| OCCC[OH+][SiH3] | O | 206.4 |

**Cn1nnc(S)n1**

| ion formed | atom | proton affinity (kcal/mol) |
| --- | --- | --- |
| Cn1n[nH+]c(S)n1 | N | 208.1 |
| Cn1nnc(S)[nH+]1 | N | 194.2 |
| Cn1nc(S)n[nH+]1 | N | 192.5 |
| Cn1nnc([SH2+])n1 | S | 175.6 |

**CC(Br)=NO**

| ion formed | atom | proton affinity (kcal/mol) |
| --- | --- | --- |
| CC(Br)=[NH+]O | N | 197.5 |
| CC(Br)=N[OH2+] | O | 175.0 |

**CCC(=O)F**

| ion formed | atom | proton affinity (kcal/mol) |
| --- | --- | --- |
| CCC(=[OH+])F | O | 175.1 |

**CS(=O)CC[SiH3]**

| ion formed | atom | proton affinity (kcal/mol) |
| --- | --- | --- |
| CS(=[OH+])CC[SiH3] | O | 213.9 |